**Reaction enthalpies from bond strengths, calculated (gas phase, 298.15 K, bond dissociation enthalpies in kcal/mol, from a machine-learned potential, ±0.5 kcal/mol)**

C=CCC(Cl)CC + water, O → C=CCC(Cl)CCO + hydrogen, [H][H]
Broken: C-H in C=CCC(Cl)CC 101.8, O-H in water, O 118.6
Formed: C-O in C=CCC(Cl)CCO 94.9, H-H in hydrogen, [H][H] 104.1
ΔH = 220.4 - 199.0 = 21.4 kcal/mol